Deprotonation enthalpies of COC(=O)NCOC(C)=O, computed (isolated molecules, 298.15 K, from a machine-learned potential, ±0.02 eV)

ion formed	atom	deprotonation enthalpy (eV)
COC(=O)[N-]COC(C)=O	N	15.348
[CH2-]C(=O)OCNC(=O)OC	C	16.055